Conformers (calculated, isolated molecules, atoms numbered as in the SMILES, hydrogens last, ±0.4 kJ/mol)

**C=C(C)/C=N\OC(=O)CC(F)(F)F**

conformer: shape, energy above the lowest (kJ/mol)
1: C1-C2-C4-N5 179°; C4-N5-O6-C7 -180°; N5-O6-C7-O8 180°; O6-C7-C9-C10 -180°; C7-C9-C10-F11 -180°, 0.00
2: C1-C2-C4-N5 -179°; C4-N5-O6-C7 -174°; N5-O6-C7-O8 1°; O6-C7-C9-C10 -83°; C7-C9-C10-F11 -175°, 2.48
3: C1-C2-C4-N5 -176°; C4-N5-O6-C7 -171°; N5-O6-C7-O8 5°; O6-C7-C9-C10 -47°; C7-C9-C10-F11 -163°, 4.20

**C=C(C)/C=N/OC(=O)CCC**

1: C1-C2-C4-N5 -180°; C4-N5-O6-C7 178°; N5-O6-C7-O8 -3°; O6-C7-C9-C10 159°; C7-C9-C10-C11 -68°, 0.00
2: C1-C2-C4-N5 180°; C4-N5-O6-C7 179°; N5-O6-C7-O8 1°; O6-C7-C9-C10 -165°; C7-C9-C10-C11 69°, 0.03
3: C1-C2-C4-N5 180°; C4-N5-O6-C7 -180°; N5-O6-C7-O8 0°; O6-C7-C9-C10 180°; C7-C9-C10-C11 -180°, 0.72
4: C1-C2-C4-N5 180°; C4-N5-O6-C7 180°; N5-O6-C7-O8 180°; O6-C7-C9-C10 180°; C7-C9-C10-C11 180°, 0.98

**C=C(C)/C=N\OC(=O)CCC**

1: C1-C2-C4-N5 -180°; C4-N5-O6-C7 -180°; N5-O6-C7-O8 -180°; O6-C7-C9-C10 180°; C7-C9-C10-C11 180°, 0.00
2: C1-C2-C4-N5 179°; C4-N5-O6-C7 179°; N5-O6-C7-O8 -179°; O6-C7-C9-C10 175°; C7-C9-C10-C11 -72°, 0.27
3: C1-C2-C4-N5 179°; C4-N5-O6-C7 -179°; N5-O6-C7-O8 2°; O6-C7-C9-C10 -164°; C7-C9-C10-C11 69°, 2.11
4: C1-C2-C4-N5 -179°; C4-N5-O6-C7 -179°; N5-O6-C7-O8 1°; O6-C7-C9-C10 -175°; C7-C9-C10-C11 -179°, 2.89

**C=C(C)/C=N/OC(=O)CCC(C)=O**

1: C1-C2-C4-N5 -178°; C4-N5-O6-C7 179°; N5-O6-C7-O8 179°; O6-C7-C9-C10 -179°; C7-C9-C10-C11 68°, 0.00
2: C1-C2-C4-N5 179°; C4-N5-O6-C7 172°; N5-O6-C7-O8 -2°; O6-C7-C9-C10 169°; C7-C9-C10-C11 -66°, 0.05
3: C1-C2-C4-N5 180°; C4-N5-O6-C7 -179°; N5-O6-C7-O8 0°; O6-C7-C9-C10 -177°; C7-C9-C10-C11 67°, 0.10
4: C1-C2-C4-N5 -179°; C4-N5-O6-C7 -177°; N5-O6-C7-O8 1°; O6-C7-C9-C10 -171°; C7-C9-C10-C11 -179°, 3.96

**C=C(C)/C=N/OC(=O)CCCO**

1: C1-C2-C4-N5 -179°; C4-N5-O6-C7 -172°; N5-O6-C7-O8 -173°; O6-C7-C9-C10 -104°; C7-C9-C10-C11 65°; hydrogen bond O12-H···N5 2.05 Å, 0.00
2: C1-C2-C4-N5 -180°; C4-N5-O6-C7 178°; N5-O6-C7-O8 179°; O6-C7-C9-C10 -177°; C7-C9-C10-C11 83°; hydrogen bond O12-H···O8 2.15 Å, 1.90
3: C1-C2-C4-N5 -179°; C4-N5-O6-C7 -178°; N5-O6-C7-O8 -176°; O6-C7-C9-C10 -86°; C7-C9-C10-C11 -48°; hydrogen bond O12-H···O8 2.21 Å, 2.05
4: C1-C2-C4-N5 -180°; C4-N5-O6-C7 -175°; N5-O6-C7-O8 2°; O6-C7-C9-C10 173°; C7-C9-C10-C11 -71°, 3.34
5: C1-C2-C4-N5 180°; C4-N5-O6-C7 180°; N5-O6-C7-O8 -179°; O6-C7-C9-C10 177°; C7-C9-C10-C11 67°; hydrogen bond O12-H···O8 1.90 Å, 4.31

**C=C(C)/C=N\OC(=O)CCCO**

1: C1-C2-C4-N5 -178°; C4-N5-O6-C7 -178°; N5-O6-C7-O8 -176°; O6-C7-C9-C10 -87°; C7-C9-C10-C11 -48°; hydrogen bond O12-H···O8 2.21 Å, 0.00
2: C1-C2-C4-N5 -179°; C4-N5-O6-C7 -180°; N5-O6-C7-O8 -1°; O6-C7-C9-C10 -98°; C7-C9-C10-C11 -50°; hydrogen bond O12-H···O8 2.16 Å, 1.37
3: C1-C2-C4-N5 -179°; C4-N5-O6-C7 -178°; N5-O6-C7-O8 1°; O6-C7-C9-C10 -172°; C7-C9-C10-C11 81°; hydrogen bond O12-H···O8 2.19 Å, 1.74
4: C1-C2-C4-N5 -179°; C4-N5-O6-C7 178°; N5-O6-C7-O8 177°; O6-C7-C9-C10 -175°; C7-C9-C10-C11 72°, 2.28
5: C1-C2-C4-N5 178°; C4-N5-O6-C7 176°; N5-O6-C7-O8 -179°; O6-C7-C9-C10 -82°; C7-C9-C10-C11 -62°; hydrogen bond O12-H···O8 2.16 Å, 3.00